# Computed geometry (gas phase, Å, at the energy minimum)

49
C14H28BNO5
H 2.029 -1.380 -0.674
O 5.042 3.786 1.600
C -0.081 -1.086 -0.405
H -1.402 -0.865 3.370
O 3.160 4.990 1.429
O 3.319 2.861 0.669
N -1.012 -0.820 0.697
H 1.510 4.517 0.697
C 0.248 1.316 -1.069
C -2.135 -1.735 0.812
C 1.740 0.249 0.677
H 1.073 0.491 1.512
H -1.721 0.924 -2.727
H -0.313 -2.082 -0.797
H -1.932 -2.539 3.483
C 1.631 1.333 -0.413
H -4.054 -0.896 -2.280
H 1.739 -0.397 -2.540
H -1.355 0.130 0.654
H -2.309 0.267 -1.217
H -3.367 -0.353 1.887
H 2.756 0.223 1.077
H 0.453 0.119 -3.622
H -2.031 -2.071 -2.242
O -3.581 -1.000 -3.108
H -3.886 -2.019 1.999
C 1.495 -2.194 1.224
C 1.354 -1.127 0.148
C -0.200 -0.067 -1.569
O 1.110 3.741 0.274
C 3.773 3.964 1.243
H -0.486 1.700 -0.353
H 0.495 -1.540 -3.020
H 2.518 -2.231 1.600
H -2.762 -1.763 -0.093
C -1.650 0.057 -2.065
H -1.710 -1.266 -3.773
H -1.733 -2.743 0.944
B 1.990 2.733 0.187
H -2.927 -1.257 4.171
H 0.827 -1.979 2.058
C -3.003 -1.378 2.008
C -2.275 -1.514 3.338
C -2.200 -1.150 -2.809
H 1.246 -3.182 0.833
H 5.325 4.610 2.011
H 2.393 1.104 -1.167
H 0.223 2.017 -1.908
C 0.677 -0.499 -2.751
SMILES: CCCN[C@@H]1[C@H](C)C[C@H](B(O)OC(=O)O)C[C@]1(C)CCO

31
C10H18ClNS
C -0.038 -1.734 2.270
H 0.088 0.116 -1.223
H -1.335 -3.152 1.286
H 0.143 4.209 -3.588
C 0.085 0.302 0.786
C 0.745 -1.041 1.121
C 0.352 2.531 -2.230
H -1.177 2.157 -0.776
C 0.729 -3.418 0.734
H 1.441 2.500 -2.283
H 0.454 1.042 1.502
H 1.703 -1.972 -0.613
H 0.498 -4.258 0.083
H -0.386 -3.878 2.583
H -1.890 1.158 1.260
C -0.359 -3.152 1.772
C 0.807 -2.084 -0.007
C -0.081 2.101 -0.841
Cl -2.348 -0.582 -0.226
H 0.222 4.665 -1.890
C -0.162 3.918 -2.585
H 1.681 -3.628 1.229
H -1.251 3.954 -2.543
N 0.430 0.772 -0.531
H 0.558 -1.772 3.180
H 0.321 2.795 -0.098
H -0.020 1.802 -2.956
H 1.764 -0.838 1.453
C -1.419 0.189 1.128
H -0.061 -1.998 -0.662
S -1.492 -0.705 2.664
SMILES: CCCN[C@@H]1[C@@H]2CCC[C@@H]2S[C@@H]1Cl

31
C10H18ClNS
Cl -3.846 -0.115 -0.437
C 1.236 0.942 0.960
C 1.347 -1.755 -2.368
H -0.170 -1.195 1.260
C -0.128 0.296 -2.161
H 0.688 -1.102 3.568
H 0.760 -0.428 -3.961
N -0.874 -0.207 -1.011
H 1.653 -2.567 -3.025
C 0.332 -0.847 -3.049
H 1.547 0.227 0.199
C -0.494 -0.356 1.878
H -3.017 1.520 0.965
H 0.930 -2.186 -1.460
H 1.639 1.919 0.700
H 2.507 -0.259 2.280
H 2.241 -1.192 -2.094
C -1.251 0.849 -0.089
H -0.541 -1.429 -3.356
H -0.591 1.759 1.725
S -2.284 -0.474 2.099
H -1.710 -0.667 -1.350
H 2.072 1.295 2.960
C -2.591 0.578 0.633
H -1.349 1.814 -0.604
C -0.282 0.923 1.085
H -0.727 1.009 -2.747
C 0.451 -0.174 3.051
H 0.011 0.514 3.774
C 1.697 0.463 2.367
H 0.742 0.844 -1.794
SMILES: CCCN[C@@H]1[C@@H]2CCC[C@H]2S[C@@H]1Cl